**Tautomeric equilibria (calculated, gas phase, 298.15 K, ±0.5 kcal/mol)**

tautomer A: tautomer B | ΔH (A to B) (kcal/mol) | ΔG (A to B) (kcal/mol) | B at equilibrium (%)
- CN(C)C1=NC(C(=O)O)C=C1: CN(C)c1ccc(C(=O)O)[nH]1 | -10.3 | -10.0 | >99
- CN(C)C1=NC(=C(O)O)C=C1: CN(C)c1ccc(C(=O)O)[nH]1 | -19.7 | -19.6 | >99
- C=C(O)CC1=CC(c2ccncc2)C1: CC(=O)CC1=CC(c2ccncc2)C1 | -11.6 | -12.3 | >99
- CC(=O)C=C1CC(c2ccncc2)C1: CC(=O)CC1=CC(c2ccncc2)C1 | 3.5 | 3.1 | <1
- CC(O)=CC1=CC(c2ccncc2)C1: CC(=O)CC1=CC(c2ccncc2)C1 | -5.5 | -6.1 | >99
- C=C(O)C=C1CC(c2ccncc2)C1: CC(=O)CC1=CC(c2ccncc2)C1 | -7.8 | -8.8 | >99
- CCC1=CC(C#N)C(=NC(C)=O)O1: CCc1cc(C#N)c(NC(C)=O)o1 | -13.6 | -13.5 | >99
- C=C(O)Nc1oc(CC)cc1C#N: CCc1cc(C#N)c(NC(C)=O)o1 | -21.8 | -21.6 | >99
- C=C(O)N=C1OC(CC)=CC1C#N: CCc1cc(C#N)c(NC(C)=O)o1 | -31.6 | -32.3 | >99
- CCc1cc(C#N)c(N=C(C)O)o1: CCc1cc(C#N)c(NC(C)=O)o1 | -5.5 | -5.8 | >99
- CSC(C)(C)C=CO: CSC(C)(C)CC=O | -4.6 | -4.9 | >99
- O=C(C=C(O)O)OBr: O=C(O)CC(=O)OBr | -6.9 | -8.0 | >99
- O=C(O)C=C(O)OBr: O=C(O)CC(=O)OBr | -9.3 | -10.5 | >99
- C=C(O)ONC(=S)NC(C)(C)C: CC(=O)ONC(=S)NC(C)(C)C | -23.9 | -24.8 | >99
- CC(=O)ONC(S)=NC(C)(C)C: CC(=O)ONC(=S)NC(C)(C)C | -13.7 | -13.4 | >99
- C=C(O)ON=C(S)NC(C)(C)C: CC(=O)ONC(=S)NC(C)(C)C | -28.8 | -28.8 | >99
- C=C(O)ONC(S)=NC(C)(C)C: CC(=O)ONC(=S)NC(C)(C)C | -36.9 | -37.8 | >99
- O=[N+]([O-])C1C=C(O)NCC1: O=C1CC([N+](=O)[O-])CCN1 | -18.0 | -17.9 | >99
- O=C1CC(=[N+]([O-])O)CCN1: O=C1CC([N+](=O)[O-])CCN1 | -11.2 | -10.6 | >99
- [O-][N+](O)=C1CCN=C(O)C1: O=C1CC([N+](=O)[O-])CCN1 | -20.2 | -19.8 | >99
- [O-][N+](O)=C1C=C(O)NCC1: O=C1CC([N+](=O)[O-])CCN1 | -23.9 | -23.6 | >99
- C=C(O)c1cccc(C(=O)OCCO)c1: CC(=O)c1cccc(C(=O)OCCO)c1 | -12.0 | -12.4 | >99